Enthalpies of homolysis, calculated (gas phase, 298.15 K, ±0.5 kcal/mol):

O=Cc1cc(F)co1

| bond | radicals formed | enthalpy of homolysis (kcal/mol) |
| --- | --- | --- |
| C-C | [CH]=O + Fc1c[c]oc1 | 105.8 |
| C-F | O=Cc1c[c]co1 + [F] | 126.9 |
| C-H | O=[C]c1cc(F)co1 + [H] | 91.8 |
| C-H | O=Cc1[c]c(F)co1 + [H] | 122.8 |
| C-H | O=Cc1cc(F)[c]o1 + [H] | 121.7 |

OC12CCCCC1CCCS2

| bond | radicals formed | enthalpy of homolysis (kcal/mol) |
| --- | --- | --- |
| C-O | [OH] + C1CCC2CCCS[C]2C1 | 92.3 |
| O-H | [O]C12CCCCC1CCCS2 + [H] | 101.9 |
| C-H | OC12[CH]CCCC1CCCS2 + [H] | 100.1 |
| C-H | OC12C[CH]CCC1CCCS2 + [H] | 99.5 |
| C-H | OC12CC[CH]CC1CCCS2 + [H] | 99.0 |
| C-H | OC12CCC[CH]C1CCCS2 + [H] | 99.7 |
| C-H | OC12CCCC[C]1CCCS2 + [H] | 97.3 |
| C-H | OC12CCCCC1[CH]CCS2 + [H] | 99.8 |
| C-H | OC12CCCCC1C[CH]CS2 + [H] | 98.2 |
| C-H | OC12CCCCC1CC[CH]S2 + [H] | 94.4 |

COCC(OC(C)=O)OC(C)=O

| bond | radicals formed | enthalpy of homolysis (kcal/mol) |
| --- | --- | --- |
| C-O | [CH3] + CC(=O)OC(C[O])OC(C)=O | 83.9 |
| C-O | C[O] + [CH2]C(OC(C)=O)OC(C)=O | 85.8 |
| C-C | [CH2]OC + CC(=O)O[CH]OC(C)=O | 88.6 |
| C-O | COC[CH]OC(C)=O + CC([O])=O | 90.4 |
| C-O | COCC([O])OC(C)=O + C[C]=O | 95.3 |
| C-C | COCC(O[C]=O)OC(C)=O + [CH3] | 94.7 |
| C-H | [CH2]OCC(OC(C)=O)OC(C)=O + [H] | 96.3 |
| C-H | CO[CH]C(OC(C)=O)OC(C)=O + [H] | 96.2 |
| C-H | COC[C](OC(C)=O)OC(C)=O + [H] | 101.7 |
| C-H | [CH2]C(=O)OC(COC)OC(C)=O + [H] | 98.7 |